Computed deprotonation enthalpies (isolated molecules, 298.15 K, from a machine-learned potential, ±2 kJ/mol)

NC(CCO)C(=O)O:

{"ion_formed": "NC(CCO)C(=O)[O-]", "atom": "O", "deprotonation_enthalpy_kj_per_mol": 1400.4}
{"ion_formed": "N[C-](CCO)C(=O)O", "atom": "C", "deprotonation_enthalpy_kj_per_mol": 1509.0}

O=[N+]([O-])C1CCCCS1:

{"ion_formed": "O=[N+]([O-])[C-]1CCCCS1", "atom": "C", "deprotonation_enthalpy_kj_per_mol": 1470.7}